## Calculated bond dissociation enthalpies (gas phase, 298.15 K, ±0.019 eV)

### [N-]=[N+]=NC=CB(O)O

{"bond": "C-N", "radicals_formed": "[N]=[N+]=[N-] + [CH]=CB(O)O", "bond_dissociation_enthalpy_ev": 3.736}
{"bond": "C-H", "radicals_formed": "[N-]=[N+]=N[C]=CB(O)O + [H] (hydrogen atom)", "bond_dissociation_enthalpy_ev": 4.729}
{"bond": "C-H", "radicals_formed": "[N-]=[N+]=NC=[C]B(O)O + [H] (hydrogen atom)", "bond_dissociation_enthalpy_ev": 4.776}
{"bond": "O-H", "radicals_formed": "[N-]=[N+]=NC=CB([O])O + [H] (hydrogen atom)", "bond_dissociation_enthalpy_ev": 4.998}
{"bond": "C-B", "radicals_formed": "[CH]=CN=[N+]=[N-] + O[B]O", "bond_dissociation_enthalpy_ev": 5.198}
{"bond": "B-O", "radicals_formed": "[N-]=[N+]=NC=C[B]O + [OH] (hydroxyl radical)", "bond_dissociation_enthalpy_ev": 6.446}

### [N-]=[N+]=NC=CBr

{"bond": "C-Br", "radicals_formed": "[CH]=CN=[N+]=[N-] + [Br] (bromine atom)", "bond_dissociation_enthalpy_ev": 3.491}
{"bond": "C-N", "radicals_formed": "[N]=[N+]=[N-] + [CH]=CBr", "bond_dissociation_enthalpy_ev": 3.632}
{"bond": "C-H", "radicals_formed": "[N-]=[N+]=N[C]=CBr + [H] (hydrogen atom)", "bond_dissociation_enthalpy_ev": 4.631}
{"bond": "C-H", "radicals_formed": "[N-]=[N+]=NC=[C]Br + [H] (hydrogen atom)", "bond_dissociation_enthalpy_ev": 4.822}